Bonds broken and formed (computed, gas phase, 298.15 K, bond dissociation enthalpies in kJ/mol, machine-learned potential, ±1.7 kJ/mol)

C1CC1 + ClCl -> Cl + ClC1CC1
Broken: H-C in C1CC1 455, Cl-Cl in ClCl 242
Formed: H-Cl in Cl 431, C-Cl in ClC1CC1 384
ΔH = 697 - 815 = -118 kJ/mol